Torsional profiles of C/C=C/CC#N (calculated, isolated molecules, the rest relaxed at each angle, atoms numbered as in the SMILES, hydrogens last, machine-learned potential, ±0.1 kcal/mol)

C2-C3-C4-C5 angle (degrees)	torsional energy (kcal/mol)
0	0.0
60	2.5
120	0.6
180	2.5
240	0.6
300	2.5